**Geometry and vibrations of N#Cc1cccc2ccc(C(F)(F)F)cc12, C12H6F3N (calculated, isolated molecules, Å, at the energy minimum)**

Frequencies (harmonic, cm-1): 21, 67, 100, 121, 169, 179, 210, 278, 327, 352, 394, 429, 456, 464, 506, 508, 570, 587, 588, 600, 618, 699, 709, 750, 766, 807, 854, 868, 887, 932, 939, 985, 1000, 1047, 1079, 1102, 1169, 1179, 1189, 1212, 1235, 1252, 1295, 1348, 1362, 1404, 1421, 1480, 1504, 1550, 1630, 1642, 1685, 2278, 3186, 3188, 3204, 3206, 3208, 3216
Zero-point energy: 394.8 kJ/mol
Entropy at 298.15 K (vibrations below 60 cm^-1 counted as 60): 462.1 J/(mol K)
Rotational constants (GHz): 0.936, 0.364, 0.275

22
N#Cc1cccc2ccc(C(F)(F)F)cc12 C12H6F3N
C -1.0694 0.0465 0.6392
F 3.4094 2.0304 1.1563
C -2.6516 -1.7202 0.1381
C -2.3180 -0.5901 0.8392
C -0.5298 -1.6680 -1.0104
C -0.1556 -0.4911 -0.3000
F 2.5314 3.2397 -0.3884
H -3.0071 -0.1681 1.5584
C 0.3819 -2.2353 -1.9604
C 2.7146 1.9739 0.0118
C 0.5005 1.8162 1.1527
C -1.7507 -2.2677 -0.7948
H -3.6063 -2.1992 0.2975
H 0.7756 2.7047 1.7028
H 1.7901 -0.2592 -1.2220
C -0.7085 1.2131 1.3600
H -2.0100 -3.1597 -1.3458
F 3.4847 1.3753 -0.8947
C 1.0919 0.1478 -0.5041
H -1.4070 1.6190 2.0790
N 1.1312 -2.6816 -2.7227
C 1.4027 1.2736 0.2084